Computed geometry (isolated molecules, Å, at the energy minimum)

N[C@@H](CC=O)Cc1ccc(F)cc1, C10H12FNO:

Rotational constants (GHz): 1.929, 0.363, 0.327

25
C10H12FNO
C 0.1239 1.8948 -0.1597
H -2.2933 2.0919 2.8457
N 0.4890 -1.7759 1.0797
F -0.8685 4.2021 2.4291
C -0.6781 0.7900 0.1348
H -0.4798 -0.2083 -1.7385
C 0.0669 3.0506 0.6086
C 1.2680 -2.1810 -2.5992
O 1.5449 -1.0760 -3.0015
C -1.5478 0.8701 1.2212
H 0.7976 1.8502 -1.0058
H 0.3428 -0.9896 1.7017
H -1.4463 -1.0876 -0.5442
C -0.8072 3.0871 1.6805
H 1.5494 -0.6570 -0.4075
C -1.6209 2.0189 2.0042
H 1.5630 -3.1965 -0.7919
C 0.8234 -2.4987 -1.2006
H -0.1099 -3.0675 -1.2528
H 1.3472 -3.0516 -3.2748
H -2.1785 0.0238 1.4593
H 1.3294 -2.2419 1.3979
H 0.6795 3.9118 0.3870
C 0.6648 -1.2939 -0.2902
C -0.5594 -0.4660 -0.6831

COc1ccc(C=O)cn1, C7H7NO2:

Rotational constants (GHz): 4.785, 0.729, 0.635

17
C7H7NO2
H 0.2231 2.0380 -1.4886
H -3.1544 -0.7072 -0.6125
C -0.7954 0.4965 -0.3810
N -0.7613 -0.5708 0.3964
O 4.0048 -0.5594 0.4709
C 1.5756 0.6921 -0.4868
H 0.4651 -1.8993 1.3835
H 2.8437 -1.8954 1.4310
H -3.1646 0.3432 0.8121
C 1.6397 -0.4417 0.3412
C -3.1393 0.3258 -0.2746
C 2.9224 -1.0072 0.7795
C 0.4527 -1.0233 0.7451
O -1.9761 0.9977 -0.7605
H 2.4934 1.1614 -0.8118
C 0.3469 1.1721 -0.8569
H -3.9764 0.8774 -0.6870

CC(=O)O[C@@H](CN(C)C)c1ccc(N)cc1, C12H18N2O2:

Rotational constants (GHz): 0.869, 0.282, 0.251

34
C12H18N2O2
H -2.9467 1.9504 -2.4576
C -1.9484 1.7539 -2.0706
O -1.0771 -1.1406 0.0296
C -2.9167 -2.5640 -0.1953
H -3.4390 -3.1606 -0.9347
H 4.9629 -1.4005 2.8105
C -2.6758 2.5866 0.0360
H -2.1061 3.5244 -0.0611
H 2.6097 -1.0327 3.1934
N -2.0363 1.4761 -0.6463
H -3.6258 -1.9253 0.3289
C 1.1797 -0.3686 0.1838
H -1.5517 0.8920 -2.6003
H -3.6672 2.7471 -0.3844
O -1.8367 -1.5096 -2.0647
H 0.0058 1.9930 -0.3549
H 5.6943 -1.1135 1.3483
C 3.5939 -0.4387 0.0111
C 1.2954 -0.6431 1.5460
H -2.7826 2.3572 1.0949
C -1.9058 -1.6919 -0.8762
C 2.5383 -0.8183 2.1348
H 0.4022 -0.7384 2.1486
H -2.4314 -3.2004 0.5402
H -0.8213 1.2460 1.0174
C -0.7296 1.2215 -0.0702
C -0.1608 -0.1391 -0.4505
C 2.3441 -0.2716 -0.5711
H -1.3164 2.6319 -2.2789
H -0.0801 -0.2392 -1.5304
H 4.4879 -0.3599 -0.5938
C 3.7052 -0.7179 1.3729
H 2.2769 -0.0695 -1.6326
N 4.9591 -0.8368 1.9771

CN(C)C[C@@H](CC=O)S(C)(=O)=O, C7H15NO3S:

Rotational constants (GHz): 1.175, 0.577, 0.476

27
C7H15NO3S
S 0.9177 -2.2554 -0.5232
H -2.5703 2.4080 0.9718
H 0.0030 -0.9660 2.1128
C -2.4052 1.4446 0.4932
H 1.4625 0.0053 -0.3734
C 0.9747 -2.0678 -2.2796
C 1.2482 0.7796 2.1003
C 0.6765 -0.5923 0.0927
H 1.1570 -3.0672 -2.6681
N -0.9752 1.2070 0.3740
H 0.8163 1.0703 3.0707
H -2.9097 1.4555 -0.4843
H 0.0227 -1.6923 -2.6422
H -2.8585 0.6694 1.1079
H -0.7521 2.3499 -1.4007
C -0.3514 2.2852 -0.3781
H -0.5368 3.2308 0.1273
H 1.7273 -1.2576 1.8604
O -0.2456 -3.0304 -0.1934
O 2.0084 1.5169 1.5195
H 1.7959 -1.4068 -2.5416
C 0.8926 -0.6005 1.6013
H -1.4373 -0.8070 0.1532
H -0.8755 -0.0383 -1.3339
C -0.7244 -0.0845 -0.2440
H 0.7253 2.1418 -0.4256
O 2.2138 -2.6985 -0.0969

O=C(Oc1ccccc1)C1CCCCC1, C13H16O2:

Rotational constants (GHz): 1.967, 0.258, 0.253

31
C13H16O2
H 3.7654 -1.2306 1.0958
O -0.3996 1.1146 -0.5335
C 0.4149 -0.3556 1.1141
H -3.4609 3.8266 -2.4454
C -2.8036 2.9758 -2.5519
C -2.0419 2.5551 -1.4665
H 2.9810 -0.0376 2.1169
C -0.5955 -0.1159 0.0245
C 2.8143 -0.9632 1.5578
H -2.0871 3.0630 -0.5142
C 2.3608 -2.0554 2.5200
H 1.6420 -1.6090 -0.1295
H -1.8076 0.6824 -4.8370
O -1.4411 -0.8831 -0.3420
H -0.4477 -0.0703 -2.9027
C 1.7677 -0.7082 0.4793
H 0.5356 0.5839 1.6606
C -1.2031 1.4639 -1.6156
C -0.0419 -1.4553 2.0646
C -2.7213 2.3037 -3.7657
H -3.3143 2.6313 -4.6072
H 3.1083 -2.2038 3.3006
C 1.0099 -1.7118 3.1387
H -0.2157 -2.3659 1.4873
H 1.1175 -0.8185 3.7616
C -1.1063 0.7812 -2.8182
H 2.2765 -3.0008 1.9757
H 2.0853 0.0958 -0.1850
H 0.6787 -2.5165 3.7960
C -1.8733 1.2080 -3.8952
H -0.9968 -1.1839 2.5159

O=Cc1ccc2ccc(S)cc2n1, C10H7NOS:

Rotational constants (GHz): 2.017, 0.362, 0.307

20
C10H7NOS
O 2.8467 2.8454 2.2169
C 1.7016 2.5169 2.0140
C 0.5307 -0.6145 -0.5496
C 1.3171 1.4042 1.1022
N 0.0219 1.1862 1.0054
H -4.4052 -0.4942 -0.1297
C 2.3109 0.6706 0.4167
C -2.2366 -1.0592 -0.7501
C -0.3854 0.1810 0.1834
S -3.9422 -1.4351 -0.9580
C -1.7744 -0.0587 0.0685
C 1.9099 -0.3418 -0.4109
H -2.4420 0.5678 0.6429
H 0.8475 3.0200 2.4929
H 2.6276 -0.9350 -0.9621
C 0.0253 -1.6386 -1.3860
C -1.3210 -1.8575 -1.4852
H 3.3478 0.9311 0.5663
H 0.7192 -2.2480 -1.9494
H -1.6994 -2.6404 -2.1282